**Vibrations, calculated (gas phase, harmonic)**

COC(=O)[C@H](C)CNC(C)=O, C7H13NO3

Vibrational wavenumbers, cm⁻¹: 29, 52, 56, 70, 86, 133, 162, 185, 217, 250, 285, 300, 355, 368, 479, 495, 534, 607, 640, 671, 759, 839, 866, 935, 980, 1012, 1031, 1059, 1088, 1121, 1144, 1176, 1186, 1217, 1240, 1279, 1312, 1323, 1396, 1406, 1409, 1419, 1472, 1480, 1481, 1495, 1497, 1507, 1508, 1514, 1554, 1741, 1776, 3042, 3058, 3064, 3066, 3077, 3118, 3135, 3140, 3144, 3148, 3152, 3181, 3655
Zero-point energy: 127.5 kcal/mol
Entropy at 298.15 K (vibrations below 60 cm^-1 counted as 60): 478.8 J/(mol K)
Rotational constants (GHz): 1.738, 0.626, 0.535

C#C[C@H]1C[C@H](C)CCC1=O, C9H12O

Vibrational wavenumbers, cm⁻¹: 76, 98, 126, 198, 226, 238, 299, 344, 381, 419, 455, 464, 539, 621, 648, 654, 741, 752, 806, 851, 914, 949, 966, 982, 1025, 1043, 1112, 1117, 1148, 1162, 1215, 1257, 1273, 1281, 1329, 1334, 1342, 1362, 1396, 1405, 1416, 1478, 1487, 1503, 1506, 1508, 1782, 2168, 3016, 3022, 3028, 3034, 3047, 3080, 3084, 3088, 3104, 3114, 3126, 3462
Zero-point energy: 118.1 kcal/mol
Entropy at 298.15 K (vibrations below 60 cm^-1 counted as 60): 403.7 J/(mol K)
Rotational constants (GHz): 1.687, 1.196, 0.898

C#C[C@H]1C[C@@H](C)CCC1=O, C9H12O

Vibrational wavenumbers, cm⁻¹: 68, 110, 125, 198, 219, 236, 298, 347, 372, 412, 423, 482, 514, 594, 654, 655, 708, 754, 832, 860, 913, 944, 976, 1012, 1026, 1070, 1092, 1123, 1126, 1164, 1197, 1253, 1274, 1287, 1316, 1335, 1347, 1377, 1392, 1403, 1417, 1478, 1491, 1504, 1507, 1508, 1786, 2182, 2999, 3014, 3024, 3031, 3032, 3036, 3080, 3090, 3106, 3114, 3122, 3465
Zero-point energy: 117.9 kcal/mol
Entropy at 298.15 K (vibrations below 60 cm^-1 counted as 60): 405.4 J/(mol K)
Rotational constants (GHz): 2.075, 1.033, 0.739

Nc1ccc(CO/C=C/CCO)cc1, C11H15NO2

Vibrational wavenumbers, cm⁻¹: 23, 38, 51, 81, 133, 151, 189, 228, 277, 301, 304, 339, 352, 393, 405, 415, 416, 496, 509, 550, 636, 644, 655, 724, 782, 809, 834, 844, 855, 877, 918, 947, 959, 970, 978, 1023, 1031, 1039, 1094, 1098, 1140, 1145, 1181, 1196, 1223, 1234, 1252, 1285, 1308, 1311, 1335, 1355, 1356, 1379, 1386, 1402, 1428, 1472, 1480, 1510, 1517, 1560, 1635, 1659, 1676, 1709, 2996, 3026, 3029, 3085, 3101, 3101, 3162, 3174, 3179, 3181, 3190, 3192, 3566, 3667, 3777
Zero-point energy: 154.3 kcal/mol
Entropy at 298.15 K (vibrations below 60 cm^-1 counted as 60): 488.8 J/(mol K)
Rotational constants (GHz): 0.882, 0.535, 0.399

CN(C)COC(=O)[C@H](O)N(C)C, C7H16N2O3

Vibrational wavenumbers, cm⁻¹: 39, 56, 66, 93, 118, 168, 210, 226, 229, 242, 246, 265, 305, 324, 335, 369, 401, 430, 442, 469, 555, 623, 724, 774, 830, 860, 908, 936, 1045, 1066, 1071, 1079, 1107, 1116, 1126, 1136, 1184, 1188, 1215, 1245, 1268, 1301, 1326, 1363, 1377, 1386, 1415, 1441, 1450, 1466, 1470, 1474, 1486, 1495, 1497, 1500, 1508, 1510, 1514, 1521, 1531, 1788, 2950, 2956, 2988, 2991, 2992, 3083, 3086, 3094, 3098, 3102, 3128, 3139, 3146, 3162, 3174, 3765
Zero-point energy: 152.6 kcal/mol
Entropy at 298.15 K (vibrations below 60 cm^-1 counted as 60): 490.5 J/(mol K)
Rotational constants (GHz): 1.621, 0.553, 0.482

C=C(C)CC(=O)O/N=C/C(=O)OC, C8H11NO4

Vibrational wavenumbers, cm⁻¹: 26, 34, 50, 66, 97, 123, 152, 162, 184, 193, 230, 283, 303, 329, 389, 416, 448, 492, 543, 621, 689, 702, 746, 771, 854, 873, 905, 928, 950, 962, 996, 1012, 1052, 1075, 1082, 1146, 1186, 1221, 1255, 1304, 1314, 1325, 1378, 1422, 1454, 1474, 1483, 1490, 1497, 1501, 1507, 1660, 1707, 1785, 1839, 3033, 3070, 3079, 3094, 3133, 3145, 3154, 3160, 3177, 3187, 3238
Zero-point energy: 117.5 kcal/mol
Entropy at 298.15 K (vibrations below 60 cm^-1 counted as 60): 503.4 J/(mol K)
Rotational constants (GHz): 1.366, 0.420, 0.347